**Bonds broken and formed (computed, gas phase, 298.15 K, bond dissociation enthalpies in kJ/mol, machine-learned potential, ±2 kJ/mol)**

O=Cc1ccsn1 + OO → O + O=C(O)c1ccsn1; broken H-C in O=Cc1ccsn1 389.4, O-O in OO 209.5; formed H-O in O 496.4, C-O in O=C(O)c1ccsn1 464.0; ΔH 598.9 - 960.4 = -361.5 kJ/mol